# Computed vibrations (isolated molecules, harmonic)

## CC(=O)O[C@H]1C[C@@H](C2CC2)OC1=O, C9H12O4

Frequencies (harmonic, cm-1): 40, 47, 58, 70, 98, 114, 164, 191, 257, 279, 331, 398, 412, 450, 554, 586, 613, 650, 672, 721, 782, 837, 844, 875, 923, 935, 952, 993, 1020, 1046, 1053, 1061, 1074, 1081, 1118, 1132, 1150, 1173, 1202, 1215, 1226, 1232, 1278, 1293, 1323, 1342, 1362, 1399, 1418, 1462, 1477, 1480, 1487, 1500, 1523, 1804, 1865, 3030, 3060, 3068, 3072, 3143, 3148, 3149, 3154, 3170, 3185, 3236, 3249
Zero-point energy: 127.7 kcal/mol
Entropy at 298.15 K (vibrations below 60 cm^-1 counted as 60): 476.6 J/(mol K)
Rotational constants (GHz): 1.603, 0.425, 0.358

## C=CCCCCC(=O)OC, C8H14O2

Frequencies (harmonic, cm-1): 24, 45, 57, 103, 121, 150, 165, 194, 228, 288, 352, 365, 430, 514, 592, 649, 667, 754, 837, 889, 906, 934, 942, 1010, 1017, 1038, 1055, 1075, 1099, 1148, 1186, 1211, 1221, 1229, 1250, 1289, 1311, 1323, 1341, 1365, 1405, 1413, 1460, 1471, 1480, 1487, 1488, 1497, 1508, 1509, 1694, 1795, 3015, 3020, 3041, 3051, 3062, 3066, 3077, 3093, 3105, 3136, 3146, 3147, 3180, 3236
Zero-point energy: 131.5 kcal/mol
Entropy at 298.15 K (vibrations below 60 cm^-1 counted as 60): 455.6 J/(mol K)
Rotational constants (GHz): 2.645, 0.497, 0.455

## C=C(Cl)[C@H]1S[C@H]2CC[C@H](Cl)CN(C(=O)O)[C@H]2[C@@]1(O)CN, C12H18Cl2N2O3S

Frequencies (harmonic, cm-1): 42, 53, 66, 76, 85, 105, 120, 163, 179, 188, 200, 204, 236, 249, 282, 287, 297, 321, 325, 335, 348, 376, 404, 433, 453, 467, 496, 504, 529, 536, 545, 586, 604, 647, 672, 680, 689, 711, 777, 785, 797, 832, 854, 868, 892, 912, 922, 948, 977, 994, 1012, 1036, 1058, 1067, 1087, 1103, 1120, 1129, 1172, 1187, 1202, 1220, 1226, 1231, 1242, 1259, 1266, 1274, 1281, 1314, 1326, 1352, 1359, 1365, 1376, 1393, 1411, 1414, 1425, 1433, 1445, 1479, 1484, 1499, 1512, 1520, 1530, 1658, 1670, 1741, 3016, 3042, 3047, 3050, 3056, 3065, 3073, 3073, 3083, 3105, 3110, 3150, 3167, 3268, 3491, 3574, 3674, 3807
Zero-point energy: 192.7 kcal/mol
Entropy at 298.15 K (vibrations below 60 cm^-1 counted as 60): 596.9 J/(mol K)
Rotational constants (GHz): 0.519, 0.180, 0.157

## C=C(Cl)[C@H]1S[C@H]2CC[C@@H](Cl)CN(C(=O)O)[C@H]2[C@]1(O)CN, C12H18Cl2N2O3S

Frequencies (harmonic, cm-1): 26, 38, 55, 80, 85, 102, 130, 151, 173, 180, 198, 211, 236, 264, 265, 293, 308, 333, 345, 351, 359, 377, 394, 410, 434, 443, 478, 501, 545, 569, 598, 627, 630, 671, 681, 698, 711, 766, 784, 797, 818, 839, 851, 855, 889, 913, 915, 941, 956, 981, 986, 1003, 1043, 1054, 1094, 1108, 1123, 1139, 1147, 1155, 1168, 1192, 1214, 1236, 1253, 1253, 1265, 1281, 1293, 1316, 1333, 1343, 1358, 1360, 1365, 1393, 1397, 1407, 1413, 1419, 1423, 1446, 1481, 1483, 1494, 1505, 1520, 1671, 1682, 1760, 3004, 3021, 3032, 3043, 3047, 3082, 3087, 3097, 3103, 3104, 3110, 3166, 3168, 3268, 3484, 3604, 3630, 3811
Zero-point energy: 192.6 kcal/mol
Entropy at 298.15 K (vibrations below 60 cm^-1 counted as 60): 596.5 J/(mol K)
Rotational constants (GHz): 0.406, 0.196, 0.159

## C=C(Cl)[C@H]1S[C@H]2CC[C@@H](Cl)CN(C(=O)O)[C@H]2[C@@]1(O)CN, C12H18Cl2N2O3S

Frequencies (harmonic, cm-1): 32, 52, 62, 88, 101, 116, 145, 150, 182, 192, 196, 214, 241, 243, 270, 289, 291, 333, 355, 370, 372, 380, 405, 418, 446, 475, 520, 549, 553, 560, 568, 620, 651, 672, 685, 701, 713, 738, 743, 791, 795, 831, 851, 867, 888, 904, 922, 949, 953, 965, 979, 1013, 1042, 1076, 1076, 1096, 1108, 1142, 1150, 1158, 1185, 1192, 1197, 1206, 1230, 1262, 1272, 1280, 1287, 1299, 1335, 1338, 1358, 1361, 1367, 1385, 1392, 1397, 1410, 1414, 1431, 1454, 1471, 1488, 1492, 1502, 1520, 1654, 1678, 1769, 3035, 3048, 3065, 3074, 3091, 3091, 3092, 3099, 3112, 3115, 3122, 3154, 3181, 3281, 3512, 3564, 3611, 3806
Zero-point energy: 192.9 kcal/mol
Entropy at 298.15 K (vibrations below 60 cm^-1 counted as 60): 589.2 J/(mol K)
Rotational constants (GHz): 0.322, 0.244, 0.194

## c1cnc2cc(CS[C@]34CCCC[C@]35SCC[C@H]5NN4)ccc2n1, C18H22N4S2

Frequencies (harmonic, cm-1): 17, 28, 38, 74, 95, 114, 114, 156, 171, 182, 218, 230, 238, 252, 281, 306, 313, 342, 380, 389, 415, 429, 447, 463, 471, 487, 496, 507, 518, 540, 549, 553, 613, 616, 650, 654, 705, 721, 746, 774, 787, 804, 810, 823, 827, 840, 873, 878, 885, 890, 920, 931, 946, 949, 958, 971, 976, 982, 988, 988, 1011, 1024, 1041, 1044, 1071, 1090, 1106, 1128, 1150, 1156, 1166, 1174, 1180, 1183, 1196, 1214, 1216, 1226, 1239, 1261, 1264, 1279, 1298, 1300, 1308, 1315, 1325, 1354, 1368, 1372, 1378, 1389, 1390, 1403, 1423, 1441, 1446, 1454, 1464, 1478, 1485, 1490, 1497, 1498, 1510, 1517, 1535, 1604, 1609, 1663, 3016, 3017, 3026, 3034, 3039, 3050, 3069, 3077, 3079, 3084, 3091, 3096, 3110, 3117, 3136, 3163, 3179, 3184, 3190, 3207, 3480, 3506
Zero-point energy: 240.2 kcal/mol
Entropy at 298.15 K (vibrations below 60 cm^-1 counted as 60): 600.7 J/(mol K)
Rotational constants (GHz): 0.405, 0.150, 0.133